# Reaction energies (calculated, isolated molecules, 298.15 K, ±0.016 to 0.03 eV)

reaction: type | heat of reaction (eV) | Gibbs energy of reaction (eV) | log10 K
OB(O)C=CB(O)O + BrBr -> OB(O)C(Br)C(Br)B(O)O: addition of bromine to the C=C bond | -1.079 | -0.599 | 10.1
OB(O)C=CB(O)O + C=CC=C -> OB(O)C1CC=CCC1B(O)O: Diels-Alder reaction with 1,3-butadiene | -1.418 | -0.786 | 13.3
OB(O)C=CB(O)O + Br -> OB(O)CC(Br)B(O)O: addition of hydrogen bromide to the C=C bond | -0.632 | -0.191 | 3.2
OB(O)C=CB(O)O + O -> OB(O)CC(O)B(O)O: addition of water to the C=C bond | -0.365 | 0.118 | -2.0
OB(O)C=CC(F)F + C -> CC=CB(O)O + FCF: exchange of groups with methane | 0.238 | 0.165 | -2.8
OB(O)C=CC(F)F + O -> OB(O)CC(O)C(F)F: addition of water to the C=C bond | -0.591 | -0.069 | 1.2
OB(O)C=CC(F)F + C -> C=CB(O)O + CC(F)F: exchange of groups with methane | 0.071 | -0.007 | 0.1
OB(O)C=CC(F)F + [H][H] -> OB(O)CCC(F)F: hydrogenation of the C=C bond | -1.328 | -0.936 | 15.8
OB(O)C=CC1CCC1 + C -> C=CB(O)O + CC1CCC1: exchange of groups with methane | 0.275 | 0.194 | -3.3
OB(O)C=CC1CCC1 + Cl -> OB(O)CC(Cl)C1CCC1: addition of hydrogen chloride to the C=C bond | -0.713 | -0.228 | 3.9
OB(O)C=CC1CCC1 + ClCl -> OB(O)C=CC1(Cl)CCC1 + Cl: chlorination of a saturated carbon | -1.377 | -1.334 | 22.6
OB(O)C=CC1CCC1 + ClCl -> OB(O)C=CC1CCC1Cl + Cl: chlorination of a saturated carbon | -1.406 | -1.380 | 23.3
OB(O)C=CC1CO1 + Br -> OB(O)CC(Br)C1CO1: addition of hydrogen bromide to the C=C bond | -0.758 | -0.299 | 5.1
OB(O)C=CC1CO1 + O -> OB(O)CC(O)C1CO1: addition of water to the C=C bond | -0.528 | -0.036 | 0.6
OB(O)C=CC1CO1 + Cl -> OB(O)C(Cl)CC1CO1: addition of hydrogen chloride to the C=C bond | -0.555 | -0.104 | 1.8
OB(O)C=CC1CO1 + C -> C=CB(O)O + CC1CO1: exchange of groups with methane | 0.286 | 0.165 | -2.8
OB(O)C=CCF + BrBr -> OB(O)C(Br)C(Br)CF: addition of bromine to the C=C bond | -1.183 | -0.670 | 11.3
OB(O)C=CCF + C -> CC=CB(O)O + CF: exchange of groups with methane | 0.146 | 0.099 | -1.7
OB(O)C=CCF + ClCl -> OB(O)C=CC(F)Cl + Cl: chlorination of a saturated carbon | -1.334 | -1.302 | 22.0
OB(O)C=CCF + [H][H] -> OB(O)CCCF: hydrogenation of the C=C bond | -1.298 | -0.897 | 15.2
OB(O)C=CS + Cl -> OB(O)CC(S)Cl: addition of hydrogen chloride to the C=C bond | -0.473 | 0.022 | -0.4
OB(O)C=CS + Cl -> OB(O)C(Cl)CS: addition of hydrogen chloride to the C=C bond | -0.535 | -0.046 | 0.8
OB(O)C=CS + O -> OB(O)CC(O)S: addition of water to the C=C bond | -0.422 | 0.098 | -1.7
OB(O)C=CS + Br -> OB(O)C(Br)CS: addition of hydrogen bromide to the C=C bond | -0.596 | -0.109 | 1.8
OB(O)C=Cc1ccccc1 + C -> C=CB(O)O + Cc1ccccc1: exchange of groups with methane | 0.360 | 0.244 | -4.1
OB(O)C=Cc1ccccc1 + ClCl -> OB(O)C=Cc1ccc(Cl)cc1 + Cl: chlorination of the aromatic ring | -1.277 | -1.253 | 21.2
OB(O)C=Cc1ccccc1 + Br -> OB(O)C(Br)Cc1ccccc1: addition of hydrogen bromide to the C=C bond | -0.584 | -0.085 | 1.4
OB(O)C=Cc1ccccc1 + O -> OB(O)C(O)Cc1ccccc1: addition of water to the C=C bond | -0.196 | 0.311 | -5.3
OB(O)C=Cc1cccs1 + Cl -> OB(O)C(Cl)Cc1cccs1: addition of hydrogen chloride to the C=C bond | -0.414 | 0.073 | -1.2
OB(O)C=Cc1cccs1 + O -> OB(O)CC(O)c1cccs1: addition of water to the C=C bond | -0.327 | 0.179 | -3.0
OB(O)C=Cc1cccs1 + O -> OB(O)C(O)Cc1cccs1: addition of water to the C=C bond | -0.144 | 0.357 | -6.0
OB(O)C=Cc1cccs1 + Cl -> OB(O)CC(Cl)c1cccs1: addition of hydrogen chloride to the C=C bond | -0.414 | 0.064 | -1.1
OB(O)C=Cc1ccncc1 + O -> OB(O)C(O)Cc1ccncc1: addition of water to the C=C bond | -0.225 | 0.285 | -4.8
OB(O)C=Cc1ccncc1 + Br -> OB(O)CC(Br)c1ccncc1: addition of hydrogen bromide to the C=C bond | -0.573 | -0.088 | 1.5
OB(O)C=Cc1ccncc1 + ClCl -> OB(O)C=Cc1ccnc(Cl)c1 + Cl: chlorination of the aromatic ring | -1.335 | -1.308 | 22.1
OB(O)C=Cc1ccncc1 + Cl -> OB(O)CC(Cl)c1ccncc1: addition of hydrogen chloride to the C=C bond | -0.483 | 0.000 | -0.0
OC=CBr + [H][H] -> OCCBr: hydrogenation of the C=C bond | -1.131 | -0.762 | 12.9
OC=CBr + O -> OC(O)CBr: addition of water to the C=C bond | -0.644 | -0.158 | 2.7
OC=CBr + O -> OCC(O)Br: addition of water to the C=C bond | -0.465 | 0.026 | -0.4
OC=CBr + Cl -> OCC(Cl)Br: addition of hydrogen chloride to the C=C bond | -0.364 | 0.090 | -1.5
OC=CC(F)(F)F + C -> CC=CO + FC(F)F: exchange of groups with methane | 0.328 | 0.219 | -3.7
OC=CC(F)(F)F + [H][H] -> OCCC(F)(F)F: hydrogenation of the C=C bond | -1.171 | -0.805 | 13.6
OC=CC(F)(F)F + Br -> OC(Br)CC(F)(F)F: addition of hydrogen bromide to the C=C bond | -0.668 | -0.213 | 3.6
OC=CC(F)(F)F + C=CC=C -> OC1CC=CCC1C(F)(F)F: Diels-Alder reaction with 1,3-butadiene | -1.701 | -1.057 | 17.9